Geometry (computed, gas phase, Å, at the energy minimum):

21
C7H12O2
C 0.6806 -1.1847 0.6659
H -0.2528 -2.2859 -1.7357
H 0.3363 1.1703 1.8020
H -1.3148 -2.0465 2.2462
O 0.9755 0.1020 0.1421
C 1.3769 2.4929 -1.1080
H -0.9092 -0.6681 -1.6055
C 0.5074 2.4604 0.1149
C 0.1792 1.1089 0.7201
H -2.5316 -2.4648 0.9183
C -0.6857 -1.6730 0.2705
H 0.9464 1.8637 -1.8865
H 0.7788 -1.1795 1.7563
H 1.4756 3.5172 -1.4515
H 1.4464 -1.8402 0.2506
H 2.3523 2.0686 -0.8742
H -0.8886 0.9232 0.5542
H -1.9776 -2.0643 -1.3987
C -1.5590 -2.0798 1.1927
C -0.9816 -1.6770 -1.1978
O 0.0455 3.4566 0.6241

Structure: C=C(C)COCC(C)=O